Calculated geometry of Cc1nc(F)nc2nnnc(/N=N/c3cscn3)c12, C9H5FN8S (gas phase, Å, at the energy minimum)

Rotational constants (GHz): 0.889, 0.162, 0.140

24
C9H5FN8S
N -0.67 0.60 0.33
H 0.84 -1.58 -2.59
C -0.94 2.72 -0.29
C 0.53 -1.04 -1.71
S -1.55 4.95 -1.28
H 1.07 -0.09 -1.65
C 0.81 -1.88 -0.51
N -0.39 1.79 0.60
N -1.66 2.39 -1.41
C -0.16 -0.31 1.28
C 1.67 -3.78 0.37
H -2.61 3.47 -2.93
C 0.48 -1.49 0.83
N 0.59 -2.07 3.17
N -0.40 -0.08 2.54
H -0.53 -0.79 -1.77
N 0.00 -0.97 3.48
H -0.24 4.52 0.76
C -0.77 4.06 -0.06
C 0.84 -2.37 1.86
C -2.03 3.47 -2.02
N 1.40 -3.04 -0.71
F 2.26 -4.93 0.09
N 1.45 -3.55 1.63